**Geometry, computed (isolated molecules, Å, at the energy minimum)**

C#Cc1ccc2ccc(C=O)nc2c1, C12H7NO:

Rotational constants (GHz): 1.982, 0.378, 0.317

21
C#Cc1ccc2ccc(C=O)nc2c1 C12H7NO
H -4.1460 0.6725 -0.4713
C 3.4315 3.4020 -0.1409
C 1.6595 -1.1122 0.3008
C -0.3261 0.2616 -0.0595
C 0.5023 1.4038 -0.1347
C 1.8676 1.2837 0.0031
H 3.5199 -0.0697 0.3278
C -1.9534 -1.9490 0.0804
O -4.7209 -1.2606 -0.2766
C 2.7111 2.4361 -0.0743
C -0.6073 -2.1325 0.2301
H -0.1896 -3.1162 0.3986
C 2.4472 0.0039 0.2236
C -2.4301 -0.6355 -0.1372
C -3.8882 -0.3855 -0.3093
N -1.6685 0.4352 -0.2061
H 4.0590 4.2563 -0.2027
H 0.0387 2.3647 -0.3018
H -2.6636 -2.7613 0.1198
H 2.1025 -2.0845 0.4690
C 0.2544 -1.0125 0.1613

CC(=O)/C(=C\c1ccccc1Cl)c1cnccn1, C14H11ClN2O:

Rotational constants (GHz): 0.702, 0.235, 0.192

29
CC(=O)/C(=C\c1ccccc1Cl)c1cnccn1 C14H11ClN2O
Cl -1.9536 -1.8809 -2.3197
C 3.3180 -2.7034 2.4318
H -1.3000 3.6589 -2.2464
C -2.4285 2.0085 -3.0317
C 0.5705 -0.2094 0.5630
C -1.7323 -0.1632 -2.2887
H -1.7087 1.9159 2.1036
H -3.3471 0.1586 -3.6498
C 0.0441 0.9594 1.3525
C 1.5596 -1.0908 1.2229
H 1.6346 -0.0288 3.1069
H 4.0287 -3.3645 2.9088
N 2.8617 -1.6784 3.1473
H -2.0252 0.7223 0.8078
C -2.5794 0.6275 -3.0523
C 2.9020 -2.9223 1.1219
H 0.2027 2.2332 -0.9139
H -1.6008 0.1684 2.4193
C -1.4314 2.5867 -2.2543
O 0.7962 1.8228 1.7542
H -3.0841 2.6262 -3.6282
C -0.7304 0.3908 -1.4834
N 2.0276 -2.1292 0.5160
H 3.2845 -3.7580 0.5505
C -1.4233 0.9561 1.6835
C 0.1641 -0.4621 -0.6941
C -0.5918 1.7842 -1.4940
C 1.9897 -0.8749 2.5372
H 0.5527 -1.3533 -1.1707

CO[C@@H]1C[C@@H]1/C=C/C(F)(F)F, C7H9F3O:

Rotational constants (GHz): 2.082, 0.517, 0.464

20
CO[C@@H]1C[C@@H]1/C=C/C(F)(F)F C7H9F3O
H -0.0944 0.2131 -2.5817
H -3.2063 -0.4229 0.6395
O -1.8521 -0.6614 -0.9138
H -0.0132 2.0722 -0.0984
H 1.8938 1.2681 1.3348
F 2.4176 -1.9624 0.8433
C -1.4987 0.6765 -0.9846
C 2.6407 -0.7715 1.4060
C 1.7374 0.2928 0.8945
F 3.9305 -0.4674 1.1920
H -2.5775 -2.0607 0.3520
C -2.3200 -1.0066 0.3785
H -0.6055 1.9692 -2.5425
H -2.3030 1.3718 -0.7668
H -1.5479 -0.8363 1.1323
C -0.4996 1.0361 -2.0123
H 0.6928 -0.9342 -0.4352
F 2.5057 -0.9300 2.7332
C 0.8054 0.0635 -0.0295
C -0.1057 1.0902 -0.5412

CO[C@@H]1C[C@H]1/C=C\C(F)(F)F, C7H9F3O:

Rotational constants (GHz): 1.996, 0.598, 0.528

20
CO[C@@H]1C[C@H]1/C=C\C(F)(F)F C7H9F3O
H -2.2793 1.4674 0.8336
H -2.3621 1.3183 -0.9887
C -1.7695 1.2408 -0.0895
H -0.5497 -0.2749 0.9581
H 0.0285 -2.5694 -2.0701
F 1.3145 -2.0555 0.7446
C -0.0774 -1.9956 -1.1628
H 0.0796 1.9188 -1.1069
C 0.3367 -2.7018 0.0858
C 1.5736 1.9325 1.1071
H 1.9125 2.4453 2.0016
H -0.8054 -0.3248 -2.1431
C -0.3383 1.6023 -0.1555
C -0.5409 -0.7434 -1.1779
O 0.1958 2.2287 0.9568
F -0.6703 -2.8490 0.9606
H 1.7309 0.8572 1.2164
F 0.7970 -3.9260 -0.1928
C -0.7212 0.1400 -0.0236
H 2.1451 2.2891 0.2463

Cc1ccc(O[C@@H](SCC#N)c2nnsn2)cc1CO, C12H12N4O2S2:

Rotational constants (GHz): 0.650, 0.151, 0.139

32
Cc1ccc(O[C@@H](SCC#N)c2nnsn2)cc1CO C12H12N4O2S2
H -1.3564 -3.2539 0.6589
C 1.3545 -2.2081 -0.1484
H -1.9488 -0.2346 3.9914
H -1.3407 -0.5494 -1.4974
O -2.2313 -3.0723 1.0229
H 2.1533 1.5627 -0.5986
H -3.3413 -0.6730 3.0037
N 3.0908 3.1883 -2.2771
C -0.6981 0.8881 2.0116
C -1.5752 -0.1869 1.8815
C -2.7225 -1.8967 0.4057
H 3.3464 -1.6122 -0.2588
C 2.1904 2.2142 -2.6047
H -2.8843 -2.0523 -0.6646
H 0.5913 2.3060 1.0223
H -0.5202 1.3063 2.9938
H -3.6944 -1.7067 0.8615
C -2.2573 -0.7608 3.0907
C 2.3575 -1.1671 -0.3459
C 1.6724 1.2987 -1.5418
N 0.5719 -3.0452 -0.0049
C -1.1761 -0.1506 -0.5051
N 3.4306 3.8791 -3.3198
S 2.2275 -0.3850 -1.9864
C -1.8140 -0.7083 0.5997
N 1.8207 2.1238 -3.8662
O 0.2830 1.4675 -1.4777
H 2.2462 -0.4128 0.4309
S 2.6251 3.2908 -4.6365
C -0.3070 0.9180 -0.3470
C -0.0627 1.4516 0.9091
H -2.0314 -1.8193 3.1976

CC(=O)[C@@H]1CC[C@@H](O[C@@H](Cc2ccns2)OC(F)(F)F)O1, C12H14F3NO4S:

Rotational constants (GHz): 0.400, 0.210, 0.160

35
CC(=O)[C@@H]1CC[C@@H](O[C@@H](Cc2ccns2)OC(F)(F)F)O1 C12H14F3NO4S
C 2.6199 0.9792 1.3178
S 0.4439 -2.3811 -1.7283
F -5.0829 1.0229 -1.0079
H 2.4259 -3.9320 0.6230
H 3.2041 0.3660 3.2695
N 1.7446 -3.2375 -1.1982
H -1.4496 1.5295 0.5771
F -3.7684 0.5678 -2.6545
O -0.9930 0.5565 -1.1874
H 1.5740 1.4508 -1.8587
C -1.9286 -0.4462 -0.9908
C -0.2904 -2.1959 -0.1966
C 1.6450 -3.3898 0.1089
C 1.6388 0.7302 0.1780
C -1.5908 -1.4979 0.0530
H 1.4514 0.6341 3.0658
H 2.1768 -0.8113 2.3965
O 3.5784 1.7014 1.1630
H 1.9284 -0.2190 -0.2873
O -3.1942 0.0799 -0.5541
H 0.2982 -2.8521 1.7865
C -3.8153 0.9465 -1.3771
H -0.2794 2.9424 -1.4257
C 0.1923 2.4912 -0.5581
O 0.3209 0.5791 0.7419
C -0.5857 1.3017 -0.0440
C 2.3566 0.2443 2.6028
H 2.3862 2.5465 -0.7316
C 0.5098 -2.8164 0.7287
F -3.2990 2.1754 -1.3103
C 1.5541 1.8589 -0.8515
H -2.4085 -2.2200 0.0454
H -2.0628 -0.8990 -1.9723
H 0.2652 3.2308 0.2382
H -1.5658 -1.0371 1.0386